**Computed reaction enthalpies from bond strengths (gas phase, 298.15 K, bond dissociation enthalpies in kJ/mol, ±2 kJ/mol)**

C#CCC=CCN(C)C + ClCl -> Cl + C#CCC=CC(Cl)N(C)C
Broken: H-C in C#CCC=CCN(C)C 333.1, Cl-Cl in ClCl 242.0
Formed: H-Cl in Cl 431.1, C-Cl in C#CCC=CC(Cl)N(C)C 291.0
ΔH = 575.1 - 722.1 = -147.0 kJ/mol